## Computed enthalpies of homolysis (gas phase, 298.15 K, machine-learned potential, ±2 kJ/mol)

### C=CCC(Cl)CC

bond  radicals formed                          enthalpy of homolysis (kJ/mol)
C-H   [CH]=CCC(Cl)CC + hydrogen atom ([H])     465
C-H   C=[C]CC(Cl)CC + hydrogen atom ([H])      452
C-H   [CH2]CC(Cl)CC=C + hydrogen atom ([H])    426
C-C   vinyl radical ([CH]=C) + [CH2]C(Cl)CC    419
C-H   C=CCC(Cl)[CH]C + hydrogen atom ([H])     409
C-H   C=CC[C](Cl)CC + hydrogen atom ([H])      404
C-C   [CH2]C(Cl)CC=C + methyl radical ([CH3])  376
C-C   C=CC[CH]Cl + ethyl radical ([CH2]C)      370
C-H   C=C[CH]C(Cl)CC + hydrogen atom ([H])     360
C-Cl  C=CC[CH]CC + chlorine atom ([Cl])        360
C-C   allyl radical ([CH2]C=C) + CC[CH]Cl      309

### CN(C)c1cccc(NC(=O)CC(C)(C)C)c1

bond  radicals formed                                             enthalpy of homolysis (kJ/mol)
C-H   CN(C)c1cc[c]c(NC(=O)CC(C)(C)C)c1 + hydrogen atom ([H])      478
C-H   CN(C)c1c[c]cc(NC(=O)CC(C)(C)C)c1 + hydrogen atom ([H])      470
C-H   CN(C)c1[c]ccc(NC(=O)CC(C)(C)C)c1 + hydrogen atom ([H])      469
C-H   CN(C)c1[c]c(NC(=O)CC(C)(C)C)ccc1 + hydrogen atom ([H])      465
C-N   CN(C)c1c[c]ccc1 + CC(C)(C)CC([NH])=O                        463
C-H   [CH2]C(C)(C)CC(=O)Nc1cccc(N(C)C)c1 + hydrogen atom ([H])    426
N-H   CN(C)c1cccc([N]C(=O)CC(C)(C)C)c1 + hydrogen atom ([H])      415
C-H   CN(C)c1cccc(NC(=O)[CH]C(C)(C)C)c1 + hydrogen atom ([H])     400
C-N   C[N]C + CC(C)(C)CC(=O)Nc1c[c]ccc1                           399
C-H   [CH2]N(C)c1cccc(NC(=O)CC(C)(C)C)c1 + hydrogen atom ([H])    377
C-C   CN(C)c1cccc(N[C]=O)c1 + [CH2]C(C)(C)C                       366
C-C   C[C](C)CC(=O)Nc1cccc(N(C)C)c1 + methyl radical ([CH3])      361
C-N   CN(C)c1cccc([NH])c1 + CC(C)(C)C[C]=O                        350
C-C   [CH2]C(=O)Nc1cccc(N(C)C)c1 + tert-butyl radical (C[C](C)C)  346
C-N   methyl radical ([CH3]) + C[N]c1cccc(NC(=O)CC(C)(C)C)c1      294

### CC(C)C1CCN(O)C1

bond  radicals formed                            enthalpy of homolysis (kJ/mol)
C-H   [CH2]C(C)C1CCN(O)C1 + hydrogen atom ([H])  426
C-H   CC(C)C1[CH]CN(O)C1 + hydrogen atom ([H])   409
C-H   C[C](C)C1CCN(O)C1 + hydrogen atom ([H])    408
C-H   CC(C)[C]1CCN(O)C1 + hydrogen atom ([H])    404
C-H   CC(C)C1C[CH]N(O)C1 + hydrogen atom ([H])   389
C-H   CC(C)C1[CH]N(O)CC1 + hydrogen atom ([H])   388
C-C   methyl radical ([CH3]) + C[CH]C1CCN(O)C1   370
C-C   isopropyl radical (C[CH]C) + ON1C[CH]CC1   358
O-H   CC(C)C1CCN([O])C1 + hydrogen atom ([H])    303
N-O   CC(C)C1CC[N]C1 + hydroxyl radical ([OH])   249